# Calculated conformers (gas phase, atoms numbered as in the SMILES, hydrogens last, from a machine-learned potential, ±0.4 kJ/mol)

## C/C(=C\N(C)C)[C@]1(Cl)N[C@@H]1F

| conformer | shape | ΔE (kJ/mol) |
| --- | --- | --- |
| 1 | C2-C3-N4-C5 59°; C1-C2-C7-Cl8 -61° | 0.00 |
| 2 | C2-C3-N4-C5 -62°; C1-C2-C7-Cl8 77° | 3.05 |
| 3 | C2-C3-N4-C5 159°; C1-C2-C7-Cl8 -64° | 3.98 |
| 4 | C2-C3-N4-C5 -65°; C1-C2-C7-Cl8 -70° | 11.71 |
| 5 | C2-C3-N4-C5 167°; C1-C2-C7-Cl8 73° | 12.46 |

## CC(=O)C1(CCO)CCCCCC1

| conformer | shape | ΔE (kJ/mol) |
| --- | --- | --- |
| 1 | C1-C2-C4-C5 -77°; C2-C4-C5-C6 -44°; C4-C5-C6-O7 80°; C5-C6-O7-H21 -147° | 0.00 |
| 2 | C1-C2-C4-C5 56°; C2-C4-C5-C6 63°; C4-C5-C6-O7 -179°; C5-C6-O7-H21 61° | 3.19 |
| 3 | C1-C2-C4-C5 -62°; C2-C4-C5-C6 -47°; C4-C5-C6-O7 -174°; C5-C6-O7-H21 -62° | 5.32 |
| 4 | C1-C2-C4-C5 -161°; C2-C4-C5-C6 68°; C4-C5-C6-O7 -178°; C5-C6-O7-H21 64° | 5.37 |
| 5 | C1-C2-C4-C5 153°; C2-C4-C5-C6 -73°; C4-C5-C6-O7 48°; C5-C6-O7-H21 51°; hydrogen bond O7-H···O3 2.26 Å | 5.59 |